**Computed geometry (isolated molecules, Å, at the energy minimum)**

CC[C@H](O)/C=C/C(=O)C(C)C, C9H16O2:

27
C9H16O2
C -0.17 0.03 -0.57
C 4.21 0.27 1.48
C -2.98 0.65 0.62
H -4.78 -0.01 -1.36
H -3.19 -0.19 1.28
H 2.72 -1.29 1.46
H 0.96 -1.71 -0.42
C -2.71 0.14 -0.80
C -3.89 -0.64 -1.35
H 3.03 -0.43 -0.86
H 4.28 1.34 1.27
H 2.06 1.60 -1.28
O 2.28 1.43 -0.37
H -2.13 1.20 1.03
C 2.31 0.02 -0.17
H -3.85 1.31 0.62
C -1.45 -0.71 -0.77
C 0.98 -0.62 -0.40
H -4.09 -1.51 -0.73
H 2.09 0.28 1.92
H -3.70 -0.99 -2.36
H 4.51 0.10 2.51
O -1.48 -1.92 -0.89
H -0.20 1.11 -0.53
H -2.50 1.00 -1.43
C 2.79 -0.22 1.25
H 4.91 -0.25 0.83

Rotational constants (GHz): 2.602, 0.413, 0.398

CO[C@](O)(C[SiH3])c1ccc(C#N)cc1, C10H13NO2Si:

27
C10H13NO2Si
H -3.34 0.72 1.36
H -0.42 1.93 -1.48
C -0.09 0.25 0.51
H 2.67 -1.99 -2.47
H 0.20 1.76 3.53
C -2.46 1.83 3.61
H -1.94 -0.20 -0.47
C -1.48 0.22 0.41
C 0.65 -1.89 -0.59
H 2.60 -0.39 -1.10
H 1.74 -4.09 -1.81
Si 1.41 -2.69 -2.12
H 0.50 -2.65 -3.28
O 0.23 -0.00 -1.88
N -3.12 2.27 4.46
C -1.65 1.29 2.56
O 2.06 0.07 -0.45
H 1.59 0.83 1.70
C -0.26 1.32 2.66
H 1.15 -2.25 0.31
H -0.40 -2.20 -0.53
H -0.11 1.50 -3.17
H 1.25 1.80 -2.06
C 0.25 1.39 -2.15
C 0.52 0.80 1.63
C -2.26 0.74 1.43
C 0.73 -0.37 -0.61

Rotational constants (GHz): 1.518, 0.288, 0.284

C=CCOC(=O)C[S@](C)=O, C6H10O3S:

20
C6H10O3S
H 1.99 -2.05 -1.04
O 0.10 -1.65 0.31
C -1.89 2.18 2.90
H -1.16 -0.20 2.10
C -0.95 1.93 1.99
C -0.30 -0.72 -0.34
H -0.68 -1.65 -2.24
H -2.43 1.38 3.38
H 0.50 0.35 1.84
S 1.30 -0.31 -2.52
C 2.08 -1.87 -2.10
H -2.14 3.19 3.18
H -1.01 0.11 -2.19
C -0.36 -0.69 -1.84
O -0.71 0.44 0.18
C -0.55 0.55 1.61
H 1.61 -2.67 -2.68
H 3.12 -1.76 -2.40
H -0.42 2.74 1.51
O 1.89 0.72 -1.64

Rotational constants (GHz): 2.638, 0.549, 0.506

CC(=O)NC(=O)[C@H]1N[C@@H](C=O)Nc2cc(F)cc(C)c21, C13H14FN3O3:

34
C13H14FN3O3
H 0.44 0.32 4.17
H -0.73 0.71 -1.57
C 2.49 0.47 -2.91
H -4.03 -0.35 -0.24
H 0.63 -2.62 2.30
H 1.88 2.14 -1.14
N 1.41 1.27 -0.91
H 1.72 3.05 1.14
H 2.56 -0.38 -3.61
H -0.18 -1.88 3.67
H -4.83 0.30 -1.71
C -3.96 -0.22 -1.32
C 0.43 -0.49 2.17
C -0.07 -1.84 2.59
C 0.63 0.51 3.12
O -2.81 1.64 -2.27
H 0.45 -2.19 0.05
N 1.10 -0.96 -1.53
C 1.15 1.07 0.46
O 2.75 1.59 -3.25
C 2.05 0.13 -1.50
H -3.89 -1.22 -1.75
N -1.50 0.11 -1.29
C 1.07 1.75 2.72
C 1.35 2.07 1.41
H 1.56 -1.82 -1.79
O -1.97 -1.83 -0.16
C 0.33 -1.16 -0.29
C 0.68 -0.19 0.82
C -1.17 -1.02 -0.58
H 2.97 -0.13 -0.93
C -2.75 0.59 -1.67
F 1.26 2.70 3.66
H -1.03 -2.08 2.13

Rotational constants (GHz): 0.367, 0.291, 0.222

COC(=O)[C@H]1CN(S(C)(=O)=O)CCO1, C7H13NO5S:

27
C7H13NO5S
H -0.97 -1.52 2.88
O -1.89 0.45 -1.83
O 2.12 1.91 1.35
C -2.08 -0.05 -0.61
H -1.39 -2.00 -1.08
H 0.94 -1.72 -0.60
C 3.41 0.04 0.14
S 1.99 1.08 0.20
C 0.59 -0.53 1.78
O -2.91 0.34 0.17
N 0.71 0.09 0.46
C -0.86 -0.94 1.96
C 0.32 -0.81 -0.61
H 1.24 -1.42 1.85
H 0.42 -0.31 -1.56
H 4.27 0.69 -0.03
C -2.73 1.57 -2.15
H -2.55 2.38 -1.46
H 3.51 -0.48 1.09
O 1.81 1.64 -1.10
H 3.31 -0.66 -0.68
H -3.77 1.27 -2.10
H 0.88 0.19 2.54
O -1.29 -1.79 0.91
H -1.49 -0.05 2.01
H -2.46 1.85 -3.16
C -1.13 -1.22 -0.37

Rotational constants (GHz): 0.960, 0.475, 0.382

COCC(=O)/C=C\Cc1ccccc1, C12H14O2:

28
C12H14O2
H -0.58 -0.74 -1.28
C 3.44 -1.01 -0.85
H -0.63 -1.07 1.77
H -0.90 -2.22 -0.36
O -2.67 3.04 1.04
H -4.56 2.39 1.36
C 3.88 -2.25 -0.40
H -1.17 1.23 1.90
H 1.73 0.25 -1.21
H 4.94 -2.48 -0.40
H 4.15 -0.28 -1.21
C -0.93 0.81 0.93
C 2.96 -3.19 0.05
O -0.45 1.56 -1.29
C -1.66 3.09 0.06
H 3.29 -4.15 0.40
C -0.64 -0.50 0.84
C 2.08 -0.71 -0.86
H -3.61 1.35 0.28
H -0.90 3.78 0.43
C -0.97 1.76 -0.20
H -2.03 3.47 -0.89
H -4.24 2.90 -0.31
H 0.88 -3.62 0.39
C -3.83 2.38 0.56
C 1.15 -1.64 -0.41
C 1.60 -2.88 0.04
C -0.32 -1.29 -0.39

Rotational constants (GHz): 2.010, 0.287, 0.266